# Enthalpies of homolysis of NC(C(=O)NCS)C(F)(F)F, computed (gas phase, 298.15 K, machine-learned potential, ±0.5 kcal/mol)

{"bond": "C-S", "radicals_formed": "[CH2]NC(=O)C(N)C(F)(F)F + [SH]", "enthalpy_of_homolysis_kcal_per_mol": 68.6}
{"bond": "C-C", "radicals_formed": "N[CH]C(F)(F)F + O=[C]NCS", "enthalpy_of_homolysis_kcal_per_mol": 79.5}
{"bond": "C-H", "radicals_formed": "N[C](C(=O)NCS)C(F)(F)F + [H]", "enthalpy_of_homolysis_kcal_per_mol": 82.8}
{"bond": "C-C", "radicals_formed": "N[CH]C(=O)NCS + F[C](F)F", "enthalpy_of_homolysis_kcal_per_mol": 83.2}
{"bond": "C-N", "radicals_formed": "[NH2] + O=C([CH]C(F)(F)F)NCS", "enthalpy_of_homolysis_kcal_per_mol": 86.3}
{"bond": "S-H", "radicals_formed": "NC(C(=O)NC[S])C(F)(F)F + [H]", "enthalpy_of_homolysis_kcal_per_mol": 88.5}
{"bond": "C-H", "radicals_formed": "NC(C(=O)N[CH]S)C(F)(F)F + [H]", "enthalpy_of_homolysis_kcal_per_mol": 92.4}
{"bond": "C-N", "radicals_formed": "[NH]C(=O)C(N)C(F)(F)F + [CH2]S", "enthalpy_of_homolysis_kcal_per_mol": 92.8}
{"bond": "C-N", "radicals_formed": "NC([C]=O)C(F)(F)F + [NH]CS", "enthalpy_of_homolysis_kcal_per_mol": 99.2}
{"bond": "N-H", "radicals_formed": "[NH]C(C(=O)NCS)C(F)(F)F + [H]", "enthalpy_of_homolysis_kcal_per_mol": 103.0}
{"bond": "N-H", "radicals_formed": "NC(C(=O)[N]CS)C(F)(F)F + [H]", "enthalpy_of_homolysis_kcal_per_mol": 109.4}
{"bond": "C-F", "radicals_formed": "NC([C](F)F)C(=O)NCS + [F]", "enthalpy_of_homolysis_kcal_per_mol": 125.7}